**Geometry and vibrations of CCCCBr, C4H9Br (calculated, isolated molecules, Å, at the energy minimum)**

14
CCCCBr
H -0.48 1.65 1.69
H 1.09 -0.23 1.07
Br 0.15 -2.27 -1.95
H -1.85 0.58 1.39
C -0.00 0.31 -0.69
H -1.04 0.35 -1.04
H -0.29 -1.26 0.75
H -0.73 0.24 2.71
H 1.86 -0.61 -1.32
C 0.05 -0.22 0.74
C 0.84 -0.47 -1.67
H 0.37 1.34 -0.70
C -0.80 0.61 1.69
H 0.85 -0.02 -2.66

Harmonic vibrations (cm^-1): 78, 114, 232, 253, 274, 463, 586, 749, 816, 881, 932, 1025, 1075, 1082, 1128, 1221, 1254, 1299, 1331, 1344, 1412, 1420, 1480, 1487, 1502, 1509, 1517, 3016, 3032, 3035, 3068, 3085, 3098, 3110, 3118, 3163
Zero-point energy: 77.5 kcal/mol
Entropy at 298.15 K (vibrations below 60 cm^-1 counted as 60): 347.9 J/(mol K)
Rotational constants (GHz): 8.225, 1.219, 1.119